Effects of one substituent (computed, gas phase, 298.15 K, ±2 kJ/mol):

Addition of hydrogen cyanide to the carbonyl group with C#N:

| substituent | molecule | product | reaction enthalpy (kJ/mol) |
| --- | --- | --- | --- |
| hydroxy | CS(=O)(=O)CC(=O)CO | CS(=O)(=O)CC(O)(C#N)CO | -51.7 |
| cyano | CS(=O)(=O)CC(=O)CC#N | CS(=O)(=O)CC(O)(C#N)CC#N | -51.6 |
| bromo | CS(=O)(=O)CC(=O)CBr | CS(=O)(=O)CC(O)(C#N)CBr | -51.5 |
| isopropyl | CC(C)CC(=O)CS(C)(=O)=O | CC(C)CC(O)(C#N)CS(C)(=O)=O | -39.7 |
| methylthio | CSCC(=O)CS(C)(=O)=O | CSCC(O)(C#N)CS(C)(=O)=O | -34.0 |

Bond dissociation enthalpy:

| substituent | molecule | product | bond dissociation enthalpy (kJ/mol) |
| --- | --- | --- | --- |
| H | CC(Br)C=O | CC(Br)[C]=O + [H] | 376.8 |
| 4-chlorophenyl | O=CC(Br)Cc1ccc(Cl)cc1 | O=[C]C(Br)Cc1ccc(Cl)cc1 + [H] | 377.8 |
| 4-(trifluoromethyl)phenyl | O=CC(Br)Cc1ccc(C(F)(F)F)cc1 | O=[C]C(Br)Cc1ccc(C(F)(F)F)cc1 + [H] | 378.1 |
| carboxymethyl | O=CC(Br)CCC(=O)O | O=[C]C(Br)CCC(=O)O + [H] | 380.9 |
| tert-butyl | CC(C)(C)CC(Br)C=O | CC(C)(C)CC(Br)[C]=O + [H] | 382.2 |

| substituent | molecule | product | bond dissociation enthalpy (kJ/mol) |
| --- | --- | --- | --- |
| formyl | C=CC(OC(=O)CC=O)S(C)(=O)=O | C=CC(O[C]=O)S(C)(=O)=O + [CH2]C=O | 362.8 |
| carboxy | C=CC(OC(=O)CC(=O)O)S(C)(=O)=O | C=CC(O[C]=O)S(C)(=O)=O + [CH2]C(=O)O | 373.2 |
| chloromethyl | C=CC(OC(=O)CCCl)S(C)(=O)=O | C=CC(O[C]=O)S(C)(=O)=O + [CH2]CCl | 394.5 |
| silyl | C=CC(OC(=O)C[SiH3])S(C)(=O)=O | C=CC(O[C]=O)S(C)(=O)=O + [CH2][SiH3] | 395.3 |
| H | C=CC(OC(C)=O)S(C)(=O)=O | C=CC(O[C]=O)S(C)(=O)=O + [CH3] | 403.7 |